# Bonds broken and formed (computed, isolated molecules, 298.15 K, bond dissociation enthalpies in kJ/mol, ±2 kJ/mol)

FC=NCCc1ccccc1 + CCl → CCN=CF + ClCc1ccccc1: ΔH 2.1 kJ/mol
  broken: C-C in FC=NCCc1ccccc1 284.6, C-Cl in CCl 349.7
  formed: C-C in CCN=CF 332.6, C-Cl in ClCc1ccccc1 299.6

CN(C)C=CCC(=O)O + N → CN(C)C=CCN + O=CO: ΔH 66.1 kJ/mol
  broken: C-C in CN(C)C=CCC(=O)O 319.3, N-H in N 448.6
  formed: C-N in CN(C)C=CCN 290.2, C-H in O=CO 411.6

COC1CC1C=COC(F)(F)F + OO → COC1CC1O + OC=COC(F)(F)F: ΔH -205.8 kJ/mol
  broken: C-C in COC1CC1C=COC(F)(F)F 481.5, O-O in OO 209.5
  formed: C-O in COC1CC1O 428.9, C-O in OC=COC(F)(F)F 467.9